# Computed heats of reaction (gas phase, 298.15 K, machine-learned potential, ±3 kJ/mol)

reaction	type	reaction enthalpy (kJ/mol)
CC(=O)OC1CC(C(C)C)CCC1=O + ClCl -> CC(=O)OC1(Cl)CC(C(C)C)CCC1=O + Cl	chlorination of a saturated carbon	-113
CC(=O)OC1CC(C(C)C)CCC1=O + O -> CC(=O)OC1CC(C(C)C)CCC1(O)O	hydration of the carbonyl group	-38
CC(=O)OC1CC(C(N)=O)CCC1=O + [H][H] -> CC(=O)OC1CC(C(N)=O)CCC1O	hydrogenation of the C=O bond	-78
CC(=O)OC1CC(C(N)=O)CCC1=O + CO -> COC1(O)CCC(C(N)=O)CC1OC(C)=O	addition of methanol to the carbonyl group	-51
CC(=O)OC1CC(C=O)CCC1=O + [H][H] -> CC(=O)OC1CC(CO)CCC1=O	hydrogenation of the C=O bond	-76
CC(=O)OC1CC(C=O)CCC1=O + C#N -> CC(=O)OC1CC(C(O)C#N)CCC1=O	addition of hydrogen cyanide to the carbonyl group	-58
CC(=O)OC1CC(CN)CCC1=O + ClCl -> CC(=O)OC1CC(CN)CC(Cl)C1=O + Cl	chlorination of a saturated carbon	-117
CC(=O)OC1CC(CN)CCC1=O + CO -> COC1(O)CCC(CN)CC1OC(C)=O	addition of methanol to the carbonyl group	-49